Reaction enthalpies from bond strengths (computed, isolated molecules, 298.15 K, bond dissociation enthalpies in kcal/mol, machine-learned potential, ±0.6 kcal/mol):

O=[N+]([O-])OCOC(F)(F)F + N (ammonia) → NC(F)(F)F + O=[N+]([O-])OCO; broken C-O in O=[N+]([O-])OCOC(F)(F)F 100.5, N-H in N (ammonia) 107.2; formed C-N in NC(F)(F)F 104.3, O-H in O=[N+]([O-])OCO 107.5; ΔH 207.7 - 211.8 = -4.1 kcal/mol

O=[N+]([O-])OCc1ccc(F)cc1 + N (ammonia) → Nc1ccc(F)cc1 + CO[N+](=O)[O-] (methyl nitrate); broken C-C in O=[N+]([O-])OCc1ccc(F)cc1 103.2, N-H in N (ammonia) 107.2; formed C-N in Nc1ccc(F)cc1 103.8, C-H in CO[N+](=O)[O-] (methyl nitrate) 100.2; ΔH 210.4 - 204.0 = 6.4 kcal/mol

O=[N+]([O-])OCc1ccc([N+](=O)[O-])cc1 + Cl (hydrogen chloride) → O=[N+]([O-])OCc1ccc([N+](=O)[O-])c(Cl)c1 + [H][H] (hydrogen); broken C-H in O=[N+]([O-])OCc1ccc([N+](=O)[O-])cc1 115.8, Cl-H in Cl (hydrogen chloride) 103.0; formed C-Cl in O=[N+]([O-])OCc1ccc([N+](=O)[O-])c(Cl)c1 92.4, H-H in [H][H] (hydrogen) 104.1; ΔH 218.8 - 196.5 = 22.3 kcal/mol